# Reaction enthalpies from bond strengths, calculated (isolated molecules, 298.15 K, bond dissociation enthalpies in kJ/mol, machine-learned potential, ±2 kJ/mol)

CC(C)(C)c1ncccc1Cl + hydrogen fluoride, F -> CC(C)(C)c1nc(F)ccc1Cl + hydrogen, [H][H]
Broken: C-H in CC(C)(C)c1ncccc1Cl 448, F-H in hydrogen fluoride, F 570
Formed: C-F in CC(C)(C)c1nc(F)ccc1Cl 526, H-H in hydrogen, [H][H] 435
ΔH = 1018 - 961 = 57 kJ/mol